Electron affinities of radicals, computed (gas phase, 298.15 K, ±1.9 kJ/mol)

radical             anion                electron affinity (kJ/mol)
CO[C]1C(=O)NC1C=O   CO[C-]1C(=O)NC1C=O   168
COC1[C](C=O)NC1=O   COC1C(=O)N[C-]1C=O   192
N#C[CH]COC=CBr      N#C[CH-]COC=CBr      219
[CH2]C(=O)c1cccnc1  [CH2-]C(=O)c1cccnc1  219
COCC(O)C(C)[O]      COCC(O)C(C)[O-]      244
COCC([O])C(C)O      COCC([O-])C(C)O      251
O=C(O)[CH]CC(O)Br   O=C(O)[CH-]CC(O)Br   259